Electron affinities of radicals, computed (gas phase, 298.15 K, ±2 kJ/mol)

radical: anion; electron affinity (kJ/mol)
- CSc1nc(C([NH])=O)cs1: CSc1nc(C([NH-])=O)cs1; 299
- CSc1nc([NH])cs1: CSc1nc([NH-])cs1; 149
- CSc1nc([N]C(C)=O)cs1: CSc1nc([N-]C(C)=O)cs1; 265
- [CH2]C(=O)Nc1csc(SC)n1: [CH2-]C(=O)Nc1csc(SC)n1; 190
- [CH2]S(=O)(=O)c1csc(SC)n1: [CH2-]S(=O)(=O)c1csc(SC)n1; 243
- CSc1nc([S])cs1: CSc1nc([S-])cs1; 232